Calculated enthalpies of isomers (gas phase, 298.15 K, ±3 kJ/mol)

**C11H14N4O3S2**

isomer                                              relative enthalpy (kJ/mol)
O=C(N[C@@H]1CS[C@H](C(=O)Oc2ccn[nH]2)C1)N[C@H]1CS1  0.0
CSc1nc([C@@H](O)c2scc(N(C)C)c2/C=N/O)no1            286.9

**C14H16O2**

isomer                          relative enthalpy (kJ/mol)
CC(=O)OC1=CCC[C@@H]1Cc1ccccc1   0.0
COC(=O)/C(=C/c1ccc(C)cc1)C1CC1  93.1

**C11H18F2**

isomer                               relative enthalpy (kJ/mol)
FC(F)[C@@H]1CC[C@H]2CCCC[C@@H]2C1    0.0
C=C(CC)[C@@H]1C[C@H](C(F)F)C[C@H]1C  95.6
CC(C)[C@@H]1CCC[C@H]1/C=C/C(F)F      109.6
C=C[C@@H](C[C@H](C=C)C(F)F)C(C)C     173.0